Calculated bonds broken and formed (isolated molecules, 298.15 K, bond dissociation enthalpies in kJ/mol, machine-learned potential, ±3 kJ/mol):

COC(=O)CC=Cc1cccc([N+](=O)[O-])c1 + hydrogen fluoride, F → COC(=O)CC=Cc1ccc(F)c([N+](=O)[O-])c1 + hydrogen, [H][H]; broken C-H in COC(=O)CC=Cc1cccc([N+](=O)[O-])c1 485, F-H in hydrogen fluoride, F 570; formed C-F in COC(=O)CC=Cc1ccc(F)c([N+](=O)[O-])c1 512, H-H in hydrogen, [H][H] 435; ΔH 1055 - 947 = 108 kJ/mol

CCCOC(=O)C(O)OC(C)=O + hydrogen peroxide, OO → CC(=O)OC(O)C(=O)OCCO + methanol, CO; broken C-C in CCCOC(=O)C(O)OC(C)=O 381, O-O in hydrogen peroxide, OO 210; formed C-O in CC(=O)OC(O)C(=O)OCCO 406, C-O in methanol, CO 384; ΔH 591 - 790 = -199 kJ/mol